## Calculated bonds broken and formed (gas phase, 298.15 K, bond dissociation enthalpies in kJ/mol, from a machine-learned potential, ±3 kJ/mol)

O=C(O)c1cccc(C(=O)C[N+](=O)[O-])c1 + chlorine, ClCl → O=C(C[N+](=O)[O-])c1cccc(Cl)c1 + O=C(O)Cl; broken C-C in O=C(O)c1cccc(C(=O)C[N+](=O)[O-])c1 447.3, Cl-Cl in chlorine, ClCl 242.0; formed C-Cl in O=C(C[N+](=O)[O-])c1cccc(Cl)c1 403.4, C-Cl in O=C(O)Cl 352.0; ΔH 689.3 - 755.4 = -66.1 kJ/mol